## Conformers of CCO[C@H]1CC[C@@H]2CCC[C@H]2C1, computed (isolated molecules, atoms numbered as in the SMILES, hydrogens last, from a machine-learned potential, ±0.4 kJ/mol)

conformer	shape	relative energy (kJ/mol)
1	C1-C2-O3-C4 -177°; C2-O3-C4-C5 164°; O3 on C4 equatorial; C8 on C7 equatorial; C10 on C11 equatorial	0.00
2	C1-C2-O3-C4 177°; C2-O3-C4-C5 76°; O3 on C4 equatorial; C8 on C7 equatorial; C10 on C11 equatorial	0.18
3	C1-C2-O3-C4 -85°; C2-O3-C4-C5 154°; O3 on C4 equatorial; C8 on C7 equatorial; C10 on C11 equatorial	4.81
4	C1-C2-O3-C4 -115°; C2-O3-C4-C5 70°; O3 on C4 equatorial; C8 on C7 equatorial; C10 on C11 equatorial	6.86